Deprotonation enthalpies of CN(CF)C(=O)CC=O (calculated, gas phase, 298.15 K, from a machine-learned potential, ±0.02 eV):

ion formed	atom	deprotonation enthalpy (eV)
CN(CF)C(=O)[CH-]C=O	C	14.674